Bond dissociation enthalpy by substituent, calculated (gas phase, 298.15 K, machine-learned potential, ±0.5 kcal/mol)

substituent: molecule; product; bond dissociation enthalpy (kcal/mol)
2-thienyl: CCC=C=CCc1cccs1; CCC=C=C[CH]c1cccs1 + [H]; 76.9
4-chlorophenyl: CCC=C=CCc1ccc(Cl)cc1; CCC=C=C[CH]c1ccc(Cl)cc1 + [H]; 79.1
methyl: CCC=C=CCC; C[CH]C=C=CCC + [H]; 86.7
fluoro: CCC=C=CCF; CCC=C=C[CH]F + [H]; 88.2
H: CC=C=CCC; [CH2]C=C=CCC + [H]; 88.8

carbamoyl: NC(=O)C1CCN(F)C(=O)C1; NC(=O)C1[CH]CN(F)C(=O)C1 + [H]; 101.4
ethynyl: C#CC1CCN(F)C(=O)C1; C#CC1[CH]CN(F)C(=O)C1 + [H]; 101.8
cyano: N#CC1CCN(F)C(=O)C1; N#CC1[CH]CN(F)C(=O)C1 + [H]; 102.0
amino: NC1CCN(F)C(=O)C1; NC1[CH]CN(F)C(=O)C1 + [H]; 102.2
methoxy: COC1CCN(F)C(=O)C1; COC1[CH]CN(F)C(=O)C1 + [H]; 102.6

diazomethyl: N#CCc1cccc(C=[N+]=[N-])c1; [CH2]C#N + [N-]=[N+]=Cc1c[c]ccc1; 94.6
2-thienyl: N#CCc1cccc(-c2cccs2)c1; [CH2]C#N + [c]1cccc(-c2cccs2)c1; 94.7
chloromethyl: N#CCc1cccc(CCl)c1; [CH2]C#N + ClCc1c[c]ccc1; 94.8
dimethoxyphosphoryl: COP(=O)(OC)c1cccc(CC#N)c1; COP(=O)(OC)c1c[c]ccc1 + [CH2]C#N; 95.5
methylperoxy: COOc1cccc(CC#N)c1; COOc1c[c]ccc1 + [CH2]C#N; 95.6